Enthalpies of isomers, calculated (isolated molecules, 298.15 K, ±1.5 kJ/mol):

C6H11NO2:

{"isomer": "CC(=O)CCNC(C)=O", "relative_enthalpy_kj_per_mol": 0.0}
{"isomer": "CC(=O)CN(C)C(C)=O", "relative_enthalpy_kj_per_mol": 38.8}
{"isomer": "CCC(=O)N(C)CC=O", "relative_enthalpy_kj_per_mol": 72.1}
{"isomer": "CCN(C)C(=O)CC=O", "relative_enthalpy_kj_per_mol": 74.8}
{"isomer": "CC/C=N/C(=O)CCO", "relative_enthalpy_kj_per_mol": 95.0}
{"isomer": "CC(C)/C=N/C(=O)CO", "relative_enthalpy_kj_per_mol": 96.0}
{"isomer": "CCCC(=O)/N=C/CO", "relative_enthalpy_kj_per_mol": 102.1}
{"isomer": "C=CCN(C)C(=O)CO", "relative_enthalpy_kj_per_mol": 117.9}
{"isomer": "C=CCNC(=O)COC", "relative_enthalpy_kj_per_mol": 138.8}
{"isomer": "C/C=N/C(=O)CCOC", "relative_enthalpy_kj_per_mol": 142.5}
{"isomer": "CC(=O)N(C)C[C@H]1CO1", "relative_enthalpy_kj_per_mol": 161.5}
{"isomer": "CN(C)C(=O)C[C@H]1CO1", "relative_enthalpy_kj_per_mol": 171.6}

C12H13F4N3O3S:

{"isomer": "NC[C@H]1OCC[C@@H](/N=N/c2c(F)cc(O)cc2OC(F)(F)F)S1", "relative_enthalpy_kj_per_mol": 0.0}
{"isomer": "NC[C@H]1OCC[C@H](/N=N/c2c(F)cc(O)cc2OC(F)(F)F)S1", "relative_enthalpy_kj_per_mol": 8.7}